**Proton affinities of Cc1nnc(N(C)C)[nH]1 (calculated, gas phase, 298.15 K, ±0.02 eV)**

ion formed              atom  proton affinity (eV)
Cc1[nH]c(N(C)C)n[nH+]1  N     10.183
Cc1nnc([NH+](C)C)[nH]1  N     9.152